Tautomeric equilibria, calculated (gas phase, 298.15 K, from a machine-learned potential, ±0.5 kcal/mol):

tautomer A	tautomer B	ΔH (A to B) (kcal/mol)	ΔG (A to B) (kcal/mol)	B at equilibrium (%)
CP(C)C(CCC(=O)O)C(=O)O	CP(C)C(CC=C(O)O)=C(O)O	42.6	42.9	<1
CP(C)C(CCC(=O)O)C(=O)O	CP(C)C(CCC(=O)O)=C(O)O	19.1	18.6	<1
CP(C)C(CCC(=O)O)C(=O)O	CP(C)C(CC=C(O)O)C(=O)O	21.7	22.1	<1
O=C(O)C1COC(c2ccccc2)C1	OC(O)=C1COC(c2ccccc2)C1	24.7	24.0	<1
NC(=O)N1CCCOC1	N=C(O)N1CCCOC1	16.4	16.1	<1
COC(N)C(=O)OCOC(C)=O	C=C(O)OCOC(=O)C(N)OC	26.2	27.2	<1
COC(N)C(=O)OCOC(C)=O	C=C(O)OCOC(O)C(=N)OC	33.5	35.2	<1
COC(N)C(=O)OCOC(C)=O	COC(=N)C(O)OCOC(C)=O	8.6	9.5	<1
COC(N)C(=O)OCOC(C)=O	COC(N)=C(O)OCOC(C)=O	24.0	23.5	<1
C#CCNC(=O)c1cccc(C(F)(F)F)c1	C#CCN=C(O)c1cccc(C(F)(F)F)c1	11.9	12.7	<1
C#CCNC(=O)c1cccc(C2CC2)c1	C#CCN=C(O)c1cccc(C2CC2)c1	13.0	13.7	<1